Computed bond lengths and angles (gas phase, atoms numbered as in the SMILES, hydrogens last)

C=C(N)[C@@H]1CCCN[C@]1(O)C(C)(C)COCC:

bond     length (Å)
C1=C2    1.343
C2-N3    1.393
C2-C4    1.513
C4-C5    1.544
C5-C6    1.526
C6-C7    1.519
C7-N8    1.469
N8-C9    1.454
C9-O10   1.438
C9-C11   1.567
C11-C12  1.530
C11-C13  1.531
C11-C14  1.534
C14-O15  1.422
O15-C16  1.422
C16-C17  1.515
C9-C4    1.547

angle       value (degrees)
C1-C2-N3    122.6
C1-C2-C4    120.6
N3-C2-C4    116.5
C2-C4-C5    111.2
C2-C4-C9    116.2
C5-C4-C9    108.8
C4-C5-C6    113.4
C5-C6-C7    110.7
C6-C7-N8    110.2
C7-N8-C9    113.4
N8-C9-O10   112.2
N8-C9-C11   110.5
N8-C9-C4    108.2
O10-C9-C11  107.3

CC#C[C@@](O)(C#N)CC(F)F:

bond    length (Å)
C1-C2   1.457
C2#C3   1.205
C3-C4   1.467
C4-O5   1.418
C4-C6   1.488
C6#N7   1.156
C4-C8   1.532
C8-C9   1.509
C9-F10  1.360
C9-F11  1.357

angle       value (degrees)
C1-C2-C3    179.0
C2-C3-C4    178.1
C3-C4-O5    111.7
C3-C4-C6    108.3
C3-C4-C8    113.7
O5-C4-C6    109.5
O5-C4-C8    105.9
C6-C4-C8    107.6
C4-C6-N7    179.1
C4-C8-C9    113.4
C8-C9-F10   108.2
C8-C9-F11   110.8
F10-C9-F11  106.9